Computed reaction thermochemistry (gas phase, 298.15 K, ±2 to 5 kJ/mol):

| reaction | reaction enthalpy (kJ/mol) | Gibbs energy of reaction (kJ/mol) |
| --- | --- | --- |
| NC1CCC(Br)CN1 + ammonia, N → NC1CCC(N)NC1 + hydrogen bromide, Br | 24 | 26 |
| NC1CCC(Br)CN1 + hydrogen chloride, Cl → NC1CCC(Cl)CN1 + hydrogen bromide, Br | 8 | 8 |
| NC1CCC(Br)CN1 → NC1CCC=CN1 + hydrogen bromide, Br | 58 | 12 |
| NC1CCC(Br)CN1 + chlorine, ClCl → NC1NCC(Br)CC1Cl + hydrogen chloride, Cl | -133 | -131 |
| NC1CCC(Br)CN1 → NC1CC=CCN1 + hydrogen bromide, Br | 79 | 32 |
| NC1CCC(Br)CN1 + chlorine, ClCl → NC1(Cl)CCC(Br)CN1 + hydrogen chloride, Cl | -158 | -156 |
| NC1CCC(Cl)(COc2ccnc3nnncc23)CN1 + water, O → NC1CCC(O)(COc2ccnc3nnncc23)CN1 + hydrogen chloride, Cl | 16 | 17 |
| NC1CCC(Cl)(COc2ccnc3nnncc23)CN1 + chlorine, ClCl → NC1CCC(Cl)(COc2ccnc3nnnc(Cl)c23)CN1 + hydrogen chloride, Cl | -112 | -109 |
| NC1CCC(Cl)(COc2ccnc3nnncc23)CN1 → NC1CC=C(COc2ccnc3nnncc23)CN1 + hydrogen chloride, Cl | 69 | 19 |
| NC1CCC(Cl)(COc2ccnc3nnncc23)CN1 + chlorine, ClCl → NC1CCC(Cl)(COc2cc(Cl)nc3nnncc23)CN1 + hydrogen chloride, Cl | -127 | -125 |
| NC1CCC(Cl)(COc2ccnc3nnncc23)CN1 + chlorine, ClCl → NC1NCC(Cl)(COc2ccnc3nnncc23)CC1Cl + hydrogen chloride, Cl | -120 | -117 |
| NC1CCC(Cl)(COc2ccnc3nnncc23)CN1 + chlorine, ClCl → NC1(Cl)CCC(Cl)(COc2ccnc3nnncc23)CN1 + hydrogen chloride, Cl | -151 | -148 |
| NC1CCC(Cl)(COc2ccnc3nnncc23)CN1 + nitric acid, O[N+](=O)[O-] → NC1CCC(Cl)(COc2cc([N+](=O)[O-])nc3nnncc23)CN1 + water, O | -107 | -101 |
| NC1CCC(Cl)(COc2ccnc3nnncc23)CN1 + nitric acid, O[N+](=O)[O-] → NC1CCC(Cl)(COc2c([N+](=O)[O-])cnc3nnncc23)CN1 + water, O | -78 | -71 |
| NC1CCC(Cl)C(F)C1 + chlorine, ClCl → NC1CC(F)C(Cl)C(Cl)C1 + hydrogen chloride, Cl | -118 | -114 |
| NC1CCC(Cl)C(F)C1 → NC1CC=CC(F)C1 + hydrogen chloride, Cl | 66 | 19 |
| NC1CCC(Cl)C(F)C1 + chlorine, ClCl → NC1(Cl)CCC(Cl)C(F)C1 + hydrogen chloride, Cl | -152 | -148 |
| NC1CCC(Cl)C(F)C1 + water, O → NC1CCC(O)C(F)C1 + hydrogen chloride, Cl | 16 | 19 |
| NC1CCC(Cl)C(F)C1 → NC1CCC=C(F)C1 + hydrogen chloride, Cl | 61 | 14 |
| NC1CCC1CO + hydrogen, [H][H] → NCCCCCO | -122 | -88 |
| NC1CCC1CO → NC1CCC1C=O + hydrogen, [H][H] | 77 | 38 |
| NC1CCC1CO + chlorine, ClCl → NC1(Cl)CCC1CO + hydrogen chloride, Cl | -153 | -148 |
| NC1CCC1CO → C=C1CCC1N + water, O | 44 | -5 |
| NC1CCC1CO + chlorine, ClCl → NC1C(Cl)CC1CO + hydrogen chloride, Cl | -136 | -134 |
| NC1CCC1CO + methane, C → CC1CCC1N + methanol, CO | 29 | 19 |
| NC1CCC1CO + hydrogen, [H][H] → CCC(CN)CO | -131 | -98 |